Bond dissociation enthalpies, computed (gas phase, 298.15 K, some bonds left out, ±1.9 kJ/mol)

NCCCC(Br)CO

| bond | radicals formed | bond dissociation enthalpy (kJ/mol) |
| --- | --- | --- |
| C-N | [NH2] + [CH2]CCC(Br)CO | 360.9 |
| C-C | [CH2]N + [CH2]CC(Br)CO | 348.3 |
| C-C | [CH2]CN + [CH2]C(Br)CO | 369.0 |
| C-C | [CH2]CCN + OC[CH]Br | 383.9 |
| C-Br | NCCC[CH]CO + [Br] | 293.8 |
| C-C | NCCC[CH]Br + [CH2]O | 367.0 |
| C-O | [CH2]C(Br)CCCN + [OH] | 392.8 |
| N-H | [NH]CCCC(Br)CO + [H] | 417.2 |
| C-H | N[CH]CCC(Br)CO + [H] | 383.3 |
| C-H | NC[CH]CC(Br)CO + [H] | 410.5 |
| C-H | NCC[CH]C(Br)CO + [H] | 403.4 |
| C-H | NCCC[C](Br)CO + [H] | 396.2 |
| O-H | NCCCC(Br)C[O] + [H] | 446.7 |

O=C(O)CCCCBr

| bond | radicals formed | bond dissociation enthalpy (kJ/mol) |
| --- | --- | --- |
| C-O | O=[C]CCCCBr + [OH] | 459.2 |
| C-C | O=[C]O + [CH2]CCCBr | 390.6 |
| C-C | [CH2]C(=O)O + [CH2]CCBr | 362.6 |
| C-C | [CH2]CC(=O)O + [CH2]CBr | 367.4 |
| C-C | [CH2]CCC(=O)O + [CH2]Br | 377.9 |
| C-Br | [CH2]CCCC(=O)O + [Br] | 299.7 |
| O-H | [O]C(=O)CCCCBr + [H] | 460.5 |
| C-H | O=C(O)[CH]CCCBr + [H] | 394.8 |
| C-H | O=C(O)C[CH]CCBr + [H] | 419.1 |
| C-H | O=C(O)CC[CH]CBr + [H] | 404.7 |
| C-H | O=C(O)CCC[CH]Br + [H] | 413.8 |

OB(O)CCCBr

| bond | radicals formed | bond dissociation enthalpy (kJ/mol) |
| --- | --- | --- |
| B-O | [OH] + O[B]CCCBr | 623.6 |
| C-B | O[B]O + [CH2]CCBr | 433.4 |
| C-C | [CH2]B(O)O + [CH2]CBr | 347.2 |
| C-C | [CH2]CB(O)O + [CH2]Br | 371.1 |
| C-Br | [CH2]CCB(O)O + [Br] | 297.5 |
| O-H | [O]B(O)CCCBr + [H] | 478.3 |
| C-H | OB(O)[CH]CCBr + [H] | 399.0 |
| C-H | OB(O)C[CH]CBr + [H] | 387.3 |
| C-H | OB(O)CC[CH]Br + [H] | 413.4 |

C=CC(Cl)CC

| bond | radicals formed | bond dissociation enthalpy (kJ/mol) |
| --- | --- | --- |
| C-C | [CH]=C + CC[CH]Cl | 412.4 |
| C-Cl | C=C[CH]CC + [Cl] | 298.4 |
| C-C | C=C[CH]Cl + [CH2]C | 311.0 |
| C-C | [CH2]C(Cl)C=C + [CH3] | 376.1 |
| C-H | [CH]=CC(Cl)CC + [H] | 466.6 |
| C-H | C=[C]C(Cl)CC + [H] | 452.0 |
| C-H | C=C[C](Cl)CC + [H] | 350.7 |
| C-H | C=CC(Cl)[CH]C + [H] | 409.4 |
| C-H | [CH2]CC(Cl)C=C + [H] | 425.9 |